One bond to hydrogen stretched or pressed, calculated positions (Å) and forces (kJ/mol/Å, ±0.9). Atoms in the order of the SMILES, hydrogens last

molecule                      bond     relaxed length (Å)  length (Å)  force on H, away from its neighbour (kJ/mol/Å)  energy above the relaxed shape (kJ/mol)
C[C@@H](CO)OC(=O)C[S@@](C)=O  C10–H21  1.088               1.195       -260.7                                          15.7
O/N=C(\[SiH3])COC(F)(F)F      C5–H16   1.088               1.197       -256.7                                          15.4

C[C@@H](CO)OC(=O)C[S@@](C)=O:

C1: at (-0.946, -1.565, 2.483); force (-1.2, 2.1, 1.5)
C2: at (-1.090, -0.947, 1.115); force (-2.7, -0.2, -1.4)
C3: at (-1.554, 0.503, 1.159); force (0.8, 0.9, -1.5)
O4: at (-0.681, 1.323, 1.895); force (1.1, 0.6, 0.1)
O5: at (0.238, -0.980, 0.522); force (1.4, 0.2, 1.2)
C6: at (0.312, -0.832, -0.795); force (-0.7, 0.1, -2.1)
O7: at (-0.624, -0.831, -1.559); force (0.4, -2.0, 2.2)
C8: at (1.736, -0.586, -1.215); force (-1.2, -1.6, 1.9)
S9: at (2.037, 1.215, -1.275); force (-11.7, 1.2, -1.1)
C10: at (1.013, 1.585, -2.697); force (-221.0, -76.7, 42.3)
O11: at (1.351, 1.810, -0.100); force (3.0, -0.6, -0.6)
H12: at (-0.543, -2.572, 2.409); force (0.4, -1.4, 0.2)
H13: at (-1.923, -1.615, 2.963); force (1.4, 0.0, -0.7)
H14: at (-0.288, -0.955, 3.097); force (-0.1, -0.9, -0.3)
H15: at (-1.760, -1.523, 0.476); force (1.2, 0.4, 0.4)
H16: at (-1.681, 0.872, 0.138); force (-0.3, -0.8, 1.3)
H17: at (-2.526, 0.530, 1.651); force (-0.2, -0.5, -0.2)
H18: at (0.075, 1.520, 1.325); force (-1.1, 0.0, 0.7)
H19: at (1.932, -0.989, -2.206); force (-0.1, 0.2, -1.4)
H20: at (2.437, -0.977, -0.484); force (0.6, -0.5, 0.2)
H21: at (-0.099, 1.187, -2.512); force (242.2, 86.9, -41.7)
H22: at (1.452, 1.121, -3.578); force (-5.3, -5.0, -2.6)
H23: at (1.031, 2.668, -2.797); force (-6.8, -2.4, 1.8)

O/N=C(\[SiH3])COC(F)(F)F:

O1: at (1.611, -2.651, 0.306); force (-0.9, 3.4, 1.6)
N2: at (1.181, -1.659, -0.579); force (2.2, -6.2, 0.8)
C3: at (0.691, -0.666, 0.062); force (-1.4, 0.9, -9.2)
Si4: at (0.552, -0.601, 1.946); force (0.1, -0.7, -1.1)
C5: at (0.215, 0.453, -0.811); force (15.2, -56.4, -223.4)
O6: at (-1.182, 0.633, -0.506); force (10.3, -0.9, -6.6)
C7: at (-1.750, 1.702, -1.081); force (-0.9, 1.2, -3.2)
F8: at (-3.021, 1.737, -0.729); force (2.0, -0.5, -0.4)
F9: at (-1.177, 2.852, -0.703); force (-0.3, -1.4, -0.1)
F10: at (-1.679, 1.661, -2.416); force (-1.5, 0.9, 3.4)
H11: at (1.937, -3.339, -0.279); force (0.4, -1.4, -1.3)
H12: at (1.876, -0.822, 2.547); force (0.2, 0.4, -0.5)
H13: at (-0.404, -1.619, 2.405); force (0.1, -0.1, -0.1)
H14: at (0.067, 0.749, 2.283); force (-0.2, 0.7, 0.7)
H15: at (0.747, 1.377, -0.585); force (0.0, -1.0, -8.6)
H16: at (0.349, 0.169, -1.966); force (-25.4, 61.0, 248.1)